Isomers (computed, gas phase, 298.15 K, ±0.2 kcal/mol)

C6H12O2S:

| isomer | ΔH relative to the lowest isomer listed (kcal/mol) |
| --- | --- |
| C=CC[C@@H](C)S(C)(=O)=O | 0.0 |
| CC[C@@H]1C[C@H]1S(C)(=O)=O | 4.4 |
| C=C[C@@H](CCO)[S@](C)=O | 14.6 |
| CC(C)[C@@H]1O[C@H]1[S@@](C)=O | 24.9 |

C7H10ClN3O4S2:

| isomer | ΔH relative to the lowest isomer listed (kcal/mol) |
| --- | --- |
| CS(=O)(=O)[C@@](O)(c1nc(Cl)no1)[C@@]1(N)C[C@@H]1S | 0.0 |
| CS(=O)(=O)[C@@](O)(c1nc(Cl)no1)[C@]1(N)C[C@H]1S | 0.2 |
| CS(=O)(=O)[C@@](O)(c1nc(Cl)no1)[C@]1(N)C[C@@H]1S | 1.4 |
| CS(=O)(=O)[C@@](O)(c1nc(Cl)no1)[C@@]1(N)C[C@H]1S | 3.1 |

C10H11NO2:

| isomer | ΔH relative to the lowest isomer listed (kcal/mol) |
| --- | --- |
| C=CO[C@@H](O)/C=C/c1ccncc1 | 0.0 |
| C=CO[C@@H](O)/C=C\c1ccncc1 | 1.6 |

C9H17N3O2S:

| isomer | ΔH relative to the lowest isomer listed (kcal/mol) |
| --- | --- |
| COCS[C@@H]1NC[C@@H]2CCN[C@@]21/C=N/O | 0.0 |
| COCS[C@@H]1NC[C@@H]2CCN[C@@]21/C=N\O | 0.2 |
| COCS[C@@H]1NC[C@H]2CCN[C@@]21/C=N/O | 11.5 |
| COCS[C@@H]1NC[C@@H]2CCN[C@]21/C=N\O | 14.7 |

C10H8ClFO:

| isomer | ΔH relative to the lowest isomer listed (kcal/mol) |
| --- | --- |
| O=C(/C=C/c1ccc(F)cc1)CCl | 0.0 |
| O=C(/C=C\c1ccc(F)cc1)CCl | 5.1 |

C11H11FO3:

| isomer | ΔH relative to the lowest isomer listed (kcal/mol) |
| --- | --- |
| COc1ccc([C@@H]2COC(=O)[C@H]2F)cc1 | 0.0 |
| COc1ccc([C@@H]2COC(=O)[C@@H]2F)cc1 | 0.7 |

C16H17N5:

| isomer | ΔH relative to the lowest isomer listed (kcal/mol) |
| --- | --- |
| C(=N\c1cnc2c(n1)CCC2)/[C@@H]1CCCc2cnncc21 | 0.0 |
| C(=N/c1cnc2c(n1)CCC2)/[C@@H]1CCCc2cnncc21 | 2.1 |

C9H15NO2:

| isomer | ΔH relative to the lowest isomer listed (kcal/mol) |
| --- | --- |
| CN(C)[C@@H]1CCC=C[C@H]1C(=O)O | 0.0 |
| CN(C)[C@@H]1CCC=C[C@@H]1C(=O)O | 2.3 |